**Effects of one substituent (computed, isolated molecules)**

Length of the C-C bond

substituent: molecule | length of the C-C bond (Å)
tert-butyl: CC(C)(C)CC(=O)CN | 1.512
acetamido: CC(=O)NCC(=O)CN | 1.510
H: CC(=O)CN | 1.506
ethyl: CCCC(=O)CN | 1.513
acetyl: CC(=O)CC(=O)CN | 1.521
trifluoromethyl: NCC(=O)CC(F)(F)F | 1.525
dimethylamino: CN(C)CC(=O)CN | 1.518
carboxy: NCC(=O)CC(=O)O | 1.515
fluoro: NCC(=O)CF | 1.515
bromo: NCC(=O)CBr | 1.514
cyclopropyl: NCC(=O)CC1CC1 | 1.513
chloro: NCC(=O)CCl | 1.518
4-chlorophenyl: NCC(=O)Cc1ccc(Cl)cc1 | 1.518
acetoxy: CC(=O)OCC(=O)CN | 1.520

Length of the C:N bond

substituent: molecule | length of the C:N bond (Å)
formyl: O=Cc1cc(C(=O)O)on1 | 1.315
H: O=C(O)c1ccno1 | 1.310
mercapto: O=C(O)c1cc(S)no1 | 1.313
amino: Nc1cc(C(=O)O)on1 | 1.314
dihydroxyboryl: O=C(O)c1cc(B(O)O)no1 | 1.317
bromo: O=C(O)c1cc(Br)no1 | 1.309
benzyl: O=C(O)c1cc(Cc2ccccc2)no1 | 1.312
phenyl: O=C(O)c1cc(-c2ccccc2)no1 | 1.317
acetamido: CC(=O)Nc1cc(C(=O)O)on1 | 1.315
acetoxy: CC(=O)Oc1cc(C(=O)O)on1 | 1.311
hydroxymethyl: O=C(O)c1cc(CO)no1 | 1.311
vinyl: C=Cc1cc(C(=O)O)on1 | 1.317
methoxycarbonyl: COC(=O)c1cc(C(=O)O)on1 | 1.314

Length of the C=O bond

substituent: molecule | length of the C=O bond (Å)
nitro: O=C(C[N+](=O)[O-])OC[N+](=O)[O-] | 1.193
tert-butyl: CC(C)(C)CC(=O)OC[N+](=O)[O-] | 1.199
benzyl: O=C(CCc1ccccc1)OC[N+](=O)[O-] | 1.198
formyl: O=CCC(=O)OC[N+](=O)[O-] | 1.195
dimethylamino: CN(C)CC(=O)OC[N+](=O)[O-] | 1.196
cyclopropyl: O=C(CC1CC1)OC[N+](=O)[O-] | 1.196
phenoxy: O=C(COc1ccccc1)OC[N+](=O)[O-] | 1.192
phenyl: O=C(Cc1ccccc1)OC[N+](=O)[O-] | 1.197
H: CC(=O)OC[N+](=O)[O-] | 1.196
carboxy: O=C(O)CC(=O)OC[N+](=O)[O-] | 1.195
bromo: O=C(CBr)OC[N+](=O)[O-] | 1.196
vinyl: C=CCC(=O)OC[N+](=O)[O-] | 1.196
acetoxy: CC(=O)OCC(=O)OC[N+](=O)[O-] | 1.193
acetyl: CC(=O)CC(=O)OC[N+](=O)[O-] | 1.197
methyl: CCC(=O)OC[N+](=O)[O-] | 1.197
methylthio: CSCC(=O)OC[N+](=O)[O-] | 1.199
hydroxy: O=C(CO)OC[N+](=O)[O-] | 1.199
ethyl: CCCC(=O)OC[N+](=O)[O-] | 1.197
acetamido: CC(=O)NCC(=O)OC[N+](=O)[O-] | 1.195
methoxycarbonyl: COC(=O)CC(=O)OC[N+](=O)[O-] | 1.195